## Electron affinities of radicals, computed (isolated molecules, 298.15 K, ±0.6 kcal/mol)

radical: anion | electron affinity (kcal/mol)
C[N]c1ccco1: C[N-]c1ccco1 | 28.7
[NH]Cc1ccc(C2CC2)nn1: [NH-]Cc1ccc(C2CC2)nn1 | 29.4
COC(=O)Sc1nc2c([nH]1)N(C(=O)CCl)C[N]2: COC(=O)Sc1nc2c([nH]1)N(C(=O)CCl)C[N-]2 | 36.5
CS(=O)(=O)COC(=O)[C](O)C1CC1: CS(=O)(=O)COC(=O)[C-](O)C1CC1 | 41.3
COc1cc([NH])nc(-c2ccccc2)c1: COc1cc([NH-])nc(-c2ccccc2)c1 | 50.7
O=C[C]1CC(C(F)F)CC(CO)N(C(F)F)C1: O=C[C-]1CC(C(F)F)CC(CO)N(C(F)F)C1 | 55.5
CS(=O)(=O)[CH]OC(=O)C(O)C1CC1: CS(=O)(=O)[CH-]OC(=O)C(O)C1CC1 | 57.7
COC(=O)Sc1nc2c([nH]1)N(C(=O)[CH]Cl)CN2: COC(=O)Sc1nc2c([nH]1)N(C(=O)[CH-]Cl)CN2 | 58.3
O=C[CH]NS(=O)(=O)c1cccc(C(F)(F)F)c1: O=C[CH-]NS(=O)(=O)c1cccc(C(F)(F)F)c1 | 59.8
COC(=O)SC1=NC2=C([N]1)N(C(=O)CCl)CN2: COC(=O)Sc1nc2c([n-]1)N(C(=O)CCl)CN2 | 61.7
[CH2]S(=O)(=O)COC(=O)C(O)C1CC1: [CH2-]S(=O)(=O)COC(=O)C(O)C1CC1 | 62.7
[O]CC1CC(C(F)F)CC(C=O)CN1C(F)F: O=CC1CC(C(F)F)CC(C[O-])N(C(F)F)C1 | 65.5
CS(=O)(=O)COC(=O)C([O])C1CC1: CS(=O)(=O)COC(=O)C([O-])C1CC1 | 69.2
[NH]C(=O)c1cscc1Cl: [NH-]C(=O)c1cscc1Cl | 72.6
O=C(O)[CH]S(=O)(=O)NC[N+](=O)[O-]: O=C(O)[CH-]S(=O)(=O)NC[N+](=O)[O-] | 81.1
O=CC[N]S(=O)(=O)c1cccc(C(F)(F)F)c1: O=CC[N-]S(=O)(=O)c1cccc(C(F)(F)F)c1 | 88.2
O=C(O)CS(=O)(=O)[N]C[N+](=O)[O-]: O=C(O)CS(=O)(=O)[N-]C[N+](=O)[O-] | 96.6
[O]C(=O)CS(=O)(=O)NC[N+](=O)[O-]: O=C([O-])CS(=O)(=O)NC[N+](=O)[O-] | 109.0